## Reaction energies, calculated (gas phase, 298.15 K, from a machine-learned potential, ±3 kJ/mol)

reaction	type	ΔH (kJ/mol)	Gibbs energy of reaction (kJ/mol)	log10 K
COCSC1SC1F + ClCl ⇌ COC(Cl)SC1SC1F + Cl	chlorination of a saturated carbon	-121.2	-118.9	20.8
COCSc1ccoc1 + ClCl ⇌ COC(Cl)Sc1ccoc1 + Cl	chlorination of a saturated carbon	-123.9	-120.8	21.2